## Tautomers, calculated (gas phase, 298.15 K, from a machine-learned potential, ±0.4 kcal/mol)

| tautomer A | tautomer B | ΔH (A to B) (kcal/mol) | ΔG (A to B) (kcal/mol) |
| --- | --- | --- | --- |
| O=C1CC(C2CCC2)N1 | OC1=NC(C2CCC2)C1 | 15.3 | 15.6 |
| O=C1CC(C2CCC2)N1 | OC1=CC(C2CCC2)N1 | 31.4 | 31.6 |